## Tautomers, calculated (gas phase, 298.15 K, machine-learned potential, ±1.9 kJ/mol)

| tautomer A | tautomer B | ΔH (A to B) (kJ/mol) | ΔG (A to B) (kJ/mol) |
| --- | --- | --- | --- |
| CSC1CC(=O)N(C#N)C1 | CSC1C=C(O)N(C#N)C1 | 88.5 | 89.4 |